Acidities, calculated (gas phase, 298.15 K, ±0.02 eV)

CC(=N)OCB(O)O:

ion formed	atom	deprotonation enthalpy (eV)
CC(=N)OCB([O-])O	O	15.463

CC(=N)OCC=O:

ion formed	atom	deprotonation enthalpy (eV)
CC(=N)O[CH-]C=O	C	15.437

CC(=N)OCCC(C)=O:

ion formed	atom	deprotonation enthalpy (eV)
CC(=N)OC[CH-]C(C)=O	C	15.425
[CH2-]C(=O)CCOC(C)=N	C	15.691

CC(=N)OCCCO:

ion formed	atom	deprotonation enthalpy (eV)
CC(=N)OCCC[O-]	O	16.264

CC(=N)OCCN:

ion formed	atom	deprotonation enthalpy (eV)
CC(=N)OCC[NH-]	N	16.900